Calculated positions (Å), a relaxed molecule. Atoms in the order of the SMILES, hydrogens last

C=CCc1ccc(CC(=O)O)s1:

atom x y z
C1 1.540 -3.512 -1.007
C2 0.369 -2.888 -0.887
C3 -0.106 -1.816 -1.823
C4 -0.350 -0.508 -1.132
C5 -1.465 0.280 -1.179
C6 -1.334 1.481 -0.428
C7 -0.118 1.590 0.185
C8 0.351 2.694 1.087
C9 -0.065 2.439 2.516
O10 -0.980 2.976 3.079
O11 0.711 1.505 3.100
S12 0.864 0.216 -0.146
H13 2.220 -3.275 -1.814
H14 1.846 -4.273 -0.303
H15 -0.291 -3.134 -0.063
H16 0.625 -1.690 -2.625
H17 -1.047 -2.117 -2.289
H18 -2.346 0.010 -1.742
H19 -2.105 2.233 -0.337
H20 1.434 2.792 1.045
H21 -0.103 3.632 0.780
H22 0.354 1.369 3.986

Bonds of each atom but hydrogen, with their lengths:
C1: C2 1.332, H13 1.082, H14 1.081
C2: C1 1.332, C3 1.500, H15 1.084
C3: C2 1.500, C4 1.499, H16 1.092, H17 1.092
C4: C3 1.499, C5 1.366, S12 1.723
C5: C4 1.366, C6 1.423, H18 1.080
C6: C5 1.423, C7 1.366, H19 1.081
C7: C6 1.366, C8 1.501, S12 1.721
C8: C7 1.501, C9 1.510, H20 1.088, H21 1.086
C9: C8 1.510, O10 1.201, O11 1.347
O10: C9 1.201
O11: C9 1.347, H22 0.965
S12: C4 1.723, C7 1.721

Double bonds: C1=C2, C9=O10
Aromatic bonds: C4:C5, C4:S12, C5:C6, C6:C7, C7:S12